Calculated electron affinities of radicals (isolated molecules, 298.15 K, machine-learned potential, ±2 kJ/mol):

| radical | anion | electron affinity (kJ/mol) |
| --- | --- | --- |
| CS(=O)(=O)c1nc([NH])cs1 | CS(=O)(=O)c1nc([NH-])cs1 | 213.6 |
| [CH2]S(=O)(=O)c1nc(N)cs1 | [CH2-]S(=O)(=O)c1nc(N)cs1 | 251.9 |